**Acidities of CC(=O)OCOC(=O)C(N)C(=O)O, calculated (isolated molecules, 298.15 K, ±0.6 kcal/mol)**

ion formed: atom | deprotonation enthalpy (kcal/mol)
CC(=O)OCOC(=O)C(N)C(=O)[O-]: O | 329.8
CC(=O)OCOC(=O)[C-](N)C(=O)O: C | 339.5
[CH2-]C(=O)OCOC(=O)C(N)C(=O)O: C | 360.1